## Conformers (computed, isolated molecules, atoms numbered as in the SMILES, hydrogens last, from a machine-learned potential, ±0.4 kJ/mol)

### CC(=O)c1ccc(N=[N+]=[N-])o1

conformer: shape | ΔE (kJ/mol)
1: C1-C2-C4-C5 -180°; C6-C7-N8-N9 -180° | 0.0
2: C1-C2-C4-C5 180°; C6-C7-N8-N9 0° | 1.8
3: C1-C2-C4-C5 1°; C6-C7-N8-N9 -179° | 3.3

### CC(=O)c1ccc(OC(F)(F)F)o1

1: C1-C2-C4-C5 -179°; C6-C7-O8-C9 -1°; C7-O8-C9-F10 61° | 0.0
2: C1-C2-C4-C5 0°; C6-C7-O8-C9 -1°; C7-O8-C9-F10 180° | 4.9
3: C1-C2-C4-C5 180°; C6-C7-O8-C9 -179°; C7-O8-C9-F10 -62° | 5.1
4: C1-C2-C4-C5 0°; C6-C7-O8-C9 180°; C7-O8-C9-F10 61° | 10.2

### CC(=O)c1ccc(Oc2ccccc2)o1

1: C1-C2-C4-C5 180°; C6-C7-O8-C9 -120°; C7-O8-C9-C10 20° | 0.0
2: C1-C2-C4-C5 180°; C6-C7-O8-C9 5°; C7-O8-C9-C10 77° | 0.7
3: C1-C2-C4-C5 0°; C6-C7-O8-C9 2°; C7-O8-C9-C10 84° | 5.6
4: C1-C2-C4-C5 1°; C6-C7-O8-C9 122°; C7-O8-C9-C10 -17° | 5.7

### CC(=O)c1ccc([Si](C)(C)C)o1

1: C1-C2-C4-C5 180°; C6-C7-Si8-C9 120° | 0.0
2: C1-C2-C4-C5 180°; C6-C7-Si8-C9 180° | 3.9
3: C1-C2-C4-C5 0°; C6-C7-Si8-C9 120° | 4.7